**Acidities, calculated (gas phase, 298.15 K, from a machine-learned potential, ±0.5 kcal/mol)**

O=C(O)C1CCC1C1CC1:

ion formed            atom  deprotonation enthalpy (kcal/mol)
O=C([O-])C1CCC1C1CC1  O     343.7
O=C(O)[C-]1CCC1C1CC1  C     368.2

O=C(O)C1CCC1C1CCC1:

ion formed             atom  deprotonation enthalpy (kcal/mol)
O=C([O-])C1CCC1C1CCC1  O     344.1
O=C(O)[C-]1CCC1C1CCC1  C     369.9